## Electron affinities of radicals, calculated (isolated molecules, 298.15 K, machine-learned potential, ±0.03 eV)

| radical | anion | electron affinity (eV) |
| --- | --- | --- |
| CN(C)C(O)OB([O])n1nnnc1CC=NO | CN(C)C(O)OB([O-])n1nnnc1CC=NO | 4.104 |
| C[C](CC(N)=O)C(=O)O | C[C-](CC(N)=O)C(=O)O | 2.077 |
| CC([CH]C(N)=O)C(=O)O | CC([CH-]C(N)=O)C(=O)O | 2.434 |
| CC(CC(N)=O)C([O])=O | CC(CC(N)=O)C(=O)[O-] | 4.030 |
| O=C1NC(=O)C(CCO)[C]1c1cccs1 | O=C1NC(=O)C(CCO)[C-]1c1cccs1 | 2.443 |
| O=C1NC(=O)C(c2cccs2)[C]1CCO | O=C1NC(=O)C(c2cccs2)[C-]1CCO | 2.623 |
| [O]CCC1C(=O)NC(=O)C1c1cccs1 | O=C1NC(=O)C(c2cccs2)C1CC[O-] | 2.778 |
| [O]OC(=O)C1CCCC(c2ccccc2)C1 | O=C(O[O-])C1CCCC(c2ccccc2)C1 | 2.322 |
| O=C(OO)[C]1CCCC(c2ccccc2)C1 | O=C(OO)[C-]1CCCC(c2ccccc2)C1 | 2.076 |
| [C]#CCOC(=O)OC[SiH3] | [C-]#CCOC(=O)OC[SiH3] | 3.382 |